Computed effects of one substituent (isolated molecules, 298.15 K, machine-learned potential, ±2 kJ/mol)

Bond dissociation enthalpy

substituent      molecule               product                         bond dissociation enthalpy (kJ/mol)
nitro            CC(=O)OCC[N+](=O)[O-]  CC(=O)O[CH]C[N+](=O)[O-] + [H]  410.1
trifluoromethyl  CC(=O)OCCC(F)(F)F      CC(=O)O[CH]CC(F)(F)F + [H]      410.7
phenyl           CC(=O)OCCc1ccccc1      CC(=O)O[CH]Cc1ccccc1 + [H]      412.3
isopropenyl      C=C(C)CCOC(C)=O        C=C(C)C[CH]OC(C)=O + [H]        412.8
acetoxy          CC(=O)OCCOC(C)=O       CC(=O)O[CH]COC(C)=O + [H]       415.9

Deprotonation enthalpy

substituent      molecule                 product                      deprotonation enthalpy (kJ/mol)
cyano            N#CCNc1cccc(C#N)c1       N#C[CH-]Nc1cccc(C#N)c1       1480.5
trifluoromethyl  N#CCNc1cccc(C(F)(F)F)c1  N#C[CH-]Nc1cccc(C(F)(F)F)c1  1491.0
carboxy          N#CCNc1cccc(C(=O)O)c1    N#C[CH-]Nc1cccc(C(=O)O)c1    1498.9
fluoro           N#CCNc1cccc(F)c1         N#C[CH-]Nc1cccc(F)c1         1502.4
hydroxymethyl    N#CCNc1cccc(CO)c1        N#C[CH-]Nc1cccc(CO)c1        1504.5

substituent      molecule                         product                          deprotonation enthalpy (kJ/mol)
methoxycarbonyl  COC(=O)c1ccc2c(C(N)=O)c[nH]c2c1  COC(=O)c1ccc2c(C(N)=O)c[n-]c2c1  1387.9
bromo            NC(=O)c1c[nH]c2cc(Br)ccc12       NC(=O)c1c[n-]c2cc(Br)ccc12       1388.4
ethynyl          C#Cc1ccc2c(C(N)=O)c[nH]c2c1      C#Cc1ccc2c(C(N)=O)c[n-]c2c1      1394.0
hydroxy          NC(=O)c1c[nH]c2cc(O)ccc12        NC(=O)c1c[n-]c2cc(O)ccc12        1412.6
dimethylamino    CN(C)c1ccc2c(C(N)=O)c[nH]c2c1    CN(C)c1ccc2c(C(N)=O)c[n-]c2c1    1418.5